# Heats of reaction (calculated, isolated molecules, 298.15 K, ±0.5 to 1.3 kcal/mol)

| reaction | type | ΔH (kcal/mol) |
| --- | --- | --- |
| NCC1CC(CNc2nsc3nnc(NN)nc23)SN1 + chlorine, ClCl = NCC1CC(Cl)(CNc2nsc3nnc(NN)nc23)SN1 + hydrogen chloride, Cl | chlorination of a saturated carbon | -31.1 |
| NCC1CC(CNc2nsc3nnc(NN)nc23)SN1 + chlorine, ClCl = NCC1NSC(CNc2nsc3nnc(NN)nc23)C1Cl + hydrogen chloride, Cl | chlorination of a saturated carbon | -29.6 |
| NCC1CC(CNc2nsc3nnc(NN)nc23)SN1 + methane, C = CC1CC(CN)NS1 + CNc1nsc2nnc(NN)nc12 | exchange of groups with methane | 6.6 |
| NCC1CC(CNc2nsc3nnc(NN)nc23)SN1 + methane, C = CC1CC(CNc2nsc3nnc(NN)nc23)SN1 + methylamine, CN | exchange of groups with methane | 4.8 |
| NCC1CC(Cl)NC(NC(=O)c2ccnc3[nH]cnc23)C1 + chlorine, ClCl = NCC1CC(Cl)NC(NC(=O)c2ccnc3[nH]c(Cl)nc23)C1 + hydrogen chloride, Cl | chlorination of the aromatic ring | -20.8 |
| NCC1CC(Cl)NC(NC(=O)c2ccnc3[nH]cnc23)C1 + nitric acid, O[N+](=O)[O-] = NCC1CC(Cl)NC(NC(=O)c2c([N+](=O)[O-])cnc3[nH]cnc23)C1 + water, O | nitration of the aromatic ring with nitric acid | -18.9 |
| NCC1CC(Cl)NC(NC(=O)c2ccnc3[nH]cnc23)C1 = NCC1C=CNC(NC(=O)c2ccnc3[nH]cnc23)C1 + hydrogen chloride, Cl | loss of hydrogen chloride | 16.2 |
| NCC1CC(Cl)NC(NC(=O)c2ccnc3[nH]cnc23)C1 + chlorine, ClCl = NCC1CC(Cl)NC(NC(=O)c2c(Cl)cnc3[nH]cnc23)C1 + hydrogen chloride, Cl | chlorination of the aromatic ring | -16.8 |
| NCC1CC(O)CS1 + chlorine, ClCl = NCC1SCC(O)C1Cl + hydrogen chloride, Cl | chlorination of a saturated carbon | -27.2 |
| NCC1CC(O)CS1 = NCC1CC=CS1 + water, O | loss of water | 12.0 |
| NCC1CC(O)CS1 + hydrogen peroxide, OO = NCC1CC(O)CS1=O + water, O | oxidation of the sulfur atom with hydrogen peroxide | -48.3 |
| NCC1CC(O)CS1 = NCC1CC(=O)CS1 + hydrogen, [H][H] | loss of hydrogen from the alcohol | 17.9 |
| NCC1CC1C(O)c1ccnnc1NN + methane, C = Cc1ccnnc1NN + NCC1CC1CO | exchange of groups with methane | 10.6 |
| NCC1CC1C(O)c1ccnnc1NN + hydrogen, [H][H] = NCCCCC(O)c1ccnnc1NN | opening of the three-membered ring with hydrogen | -30.1 |
| NCC1CC1C(O)c1ccnnc1NN + chlorine, ClCl = NNc1nnccc1C(O)C1CC1C(N)Cl + hydrogen chloride, Cl | chlorination of a saturated carbon | -29.5 |
| NCC1CC1C(O)c1ccnnc1NN + hydrogen, [H][H] = CC(CCN)C(O)c1ccnnc1NN | opening of the three-membered ring with hydrogen | -30.9 |
| NCC1CCC(CC(=O)C2CCNC2)O1 + hydroxylamine, NO = NCC1CCC(CC(=NO)C2CCNC2)O1 + water, O | oxime formation | -10.8 |
| NCC1CCC(CC(=O)C2CCNC2)O1 + methylamine, CN = CN=C(CC1CCC(CN)O1)C1CCNC1 + water, O | imine formation with methylamine | 1.5 |
| NCC1CCC(CC(=O)C2CCNC2)O1 + methane, C = CC(=O)C1CCNC1 + CC1CCC(CN)O1 | exchange of groups with methane | 3.6 |
| NCC1CCC(CC(=O)C2CCNC2)O1 + methanol, CO = COC(O)(CC1CCC(CN)O1)C1CCNC1 | addition of methanol to the carbonyl group | -8.3 |
| NCC1CCC(NC(=O)COC(=O)c2cnc3ccccc3n2)O1 + nitric acid, O[N+](=O)[O-] = NCC1CCC(NC(=O)COC(=O)c2cnc3cc([N+](=O)[O-])ccc3n2)O1 + water, O | nitration of the aromatic ring with nitric acid | -24.6 |
| NCC1CCC(NC(=O)COC(=O)c2cnc3ccccc3n2)O1 + chlorine, ClCl = NCC1CCC(NC(=O)COC(=O)c2cnc3ccc(Cl)cc3n2)O1 + hydrogen chloride, Cl | chlorination of the aromatic ring | -24.7 |
| NCC1CCC(NC(=O)COC(=O)c2cnc3ccccc3n2)O1 + chlorine, ClCl = NCC1OC(NC(=O)COC(=O)c2cnc3ccccc3n2)CC1Cl + hydrogen chloride, Cl | chlorination of a saturated carbon | -27.5 |
| NCC1CCC(NC(=O)COC(=O)c2cnc3ccccc3n2)O1 + chlorine, ClCl = NCC1CCC(NC(=O)COC(=O)c2cnc3c(Cl)cccc3n2)O1 + hydrogen chloride, Cl | chlorination of the aromatic ring | -24.5 |
| NCC1CCC(NN)(C(F)F)C1 + methane, C = CC1CCC(NN)(C(F)F)C1 + methylamine, CN | exchange of groups with methane | 4.9 |
| NCC1CCC(NN)(C(F)F)C1 + chlorine, ClCl = NCC1CCC(NN)(C(F)(F)Cl)C1 + hydrogen chloride, Cl | chlorination of a saturated carbon | -30.2 |
| NCC1CCC(NN)(C(F)F)C1 + chlorine, ClCl = NCC1CC(Cl)C(NN)(C(F)F)C1 + hydrogen chloride, Cl | chlorination of a saturated carbon | -28.5 |
| NCC1CCC(NN)(C(F)F)C1 + methane, C = CC1(NN)CCC(CN)C1 + FCF | exchange of groups with methane | 9.3 |
| NCC1CCC1COC1CCCNC1 + chlorine, ClCl = NCC1CC(Cl)C1COC1CCCNC1 + hydrogen chloride, Cl | chlorination of a saturated carbon | -28.7 |
| NCC1CCC1COC1CCCNC1 + methane, C = CC1CCC1COC1CCCNC1 + methylamine, CN | exchange of groups with methane | 7.9 |
| NCC1CCC1COC1CCCNC1 + hydrogen, [H][H] = CC(CN)C(C)COC1CCCNC1 | opening of the four-membered ring with hydrogen | -28.8 |
| NCC1CCC1COC1CCCNC1 + methane, C = CC1CCC1CN + COC1CCCNC1 | exchange of groups with methane | 9.5 |